Geometry (computed, isolated molecules, Å, at the energy minimum):

32
C10H19NOSi
H -2.616 0.651 0.879
N 0.005 -1.660 3.077
O -0.966 -1.929 1.093
H 1.883 -0.938 2.288
H 2.294 0.176 -0.027
H 0.608 3.431 0.522
H -1.220 0.723 1.957
H 2.811 -1.507 -0.183
H 1.250 -3.282 -0.928
Si -0.619 1.483 -0.341
C 0.902 2.429 0.202
H -1.983 -2.380 2.841
C 0.695 -1.211 -0.558
H -1.864 3.450 -1.196
C 2.149 -0.742 -0.591
H -0.902 2.718 -2.479
H 0.856 -2.355 -2.383
C -1.534 2.499 -1.618
H -0.436 -2.908 -1.311
C 0.892 -1.290 2.067
C -1.053 -2.020 2.439
H -2.068 2.202 1.515
H 1.627 2.538 -0.605
C -0.234 -0.157 -1.197
H 2.443 -0.555 -1.624
C -1.731 1.233 1.140
H -1.213 -0.618 -1.371
C 0.583 -2.525 -1.341
H 1.398 1.949 1.046
H 0.160 0.074 -2.193
C 0.300 -1.451 0.861
H -2.419 1.972 -1.980
SMILES: CC(C)(C[Si](C)(C)C)c1cnco1

18
C5H9FN2O
H 1.946 -1.495 -0.766
C 0.115 -0.746 -1.719
C 1.269 -0.644 -0.763
C -0.626 0.262 1.927
H -0.549 0.113 -1.610
H 0.586 1.988 2.165
H -0.880 2.286 1.232
C 0.711 1.441 0.123
F -1.455 -0.309 0.958
C -0.082 1.568 1.409
H -1.229 0.412 2.820
H 0.169 -0.452 2.132
N -0.524 -2.043 -1.520
O 0.737 2.315 -0.711
H 0.530 -0.718 -2.728
H -1.117 -2.269 -2.305
H -1.115 -2.004 -0.700
N 1.513 0.296 0.056
SMILES: NC/C=N\C(=O)CCF

26
C10H14O2
H 1.937 0.693 4.173
H -0.076 1.740 -0.415
C -1.378 0.338 -1.370
H 2.096 1.411 0.387
H 0.198 -1.835 -0.984
H 0.612 -0.337 2.464
C -0.677 -2.005 -1.594
O 3.986 1.634 2.061
H -0.823 -3.005 -1.976
H 0.752 0.318 -1.076
C 0.786 0.184 1.533
C -1.564 -1.037 -1.863
O -0.250 0.015 0.702
C 2.980 0.994 2.314
C 2.817 0.314 3.654
H -2.808 -0.704 -3.586
H 3.702 0.512 4.249
H -2.081 2.323 -1.267
C -2.783 -1.326 -2.690
H -2.795 -2.369 -2.998
C -0.153 0.663 -0.571
H 2.695 -0.762 3.531
H -3.695 -1.124 -2.127
C -2.249 1.322 -1.637
H -3.139 1.157 -2.225
C 1.911 0.885 1.311
SMILES: C=C(C)C(=C)CO/C=C/C(C)=O

23
C6H13F3Si
H -1.606 2.227 1.557
H -2.883 -0.939 0.498
C 1.731 -0.523 0.206
H 0.472 2.058 -1.378
H 2.050 0.167 -0.578
C -2.648 -0.258 -0.321
F -0.081 -1.788 1.048
H 0.226 -1.540 -0.926
H -1.065 0.759 2.371
C -0.868 1.424 1.530
F 3.942 -1.271 0.432
H -0.473 1.028 -2.455
H -1.235 2.391 -1.643
H 0.115 1.875 1.678
Si -0.963 0.495 -0.082
H 1.834 -0.019 1.167
F 2.680 -2.264 -1.052
H 2.429 -2.473 0.907
C 0.292 -0.932 -0.020
H -3.420 0.512 -0.353
H -2.700 -0.823 -1.252
C 2.673 -1.697 0.186
C -0.503 1.591 -1.521
SMILES: C[Si](C)(C)[C@H](F)CC(F)F

30
C10H14N4O2
O 1.343 2.912 2.838
C 0.043 -1.594 -2.653
H 1.724 -2.509 -1.571
H -3.797 -0.554 -0.685
H -1.170 -3.036 -0.719
H 1.837 3.975 1.122
C 0.349 0.083 -0.800
C -0.549 -1.025 -1.336
C -0.313 1.274 3.081
H 3.075 2.843 1.692
H 0.692 -0.930 -3.221
H 0.647 -3.732 -2.254
C 0.691 -2.730 -1.834
C -1.967 -0.511 -1.503
H -0.496 1.581 4.100
H 1.395 -0.227 -0.871
C -0.282 -2.407 -0.680
C 2.315 3.554 2.003
H -0.747 -1.958 -3.306
O -2.234 0.273 -2.398
C 0.108 0.515 0.617
N -2.905 -1.018 -0.656
H 2.745 4.334 2.619
H -2.573 -1.297 0.254
C 0.663 1.916 2.283
N 0.881 1.541 1.051
H 0.107 -2.405 0.335
H 0.248 0.962 -1.441
N -0.808 -0.114 1.329
N -1.022 0.284 2.603
SMILES: COc1cnnc(CC2(C(N)=O)CCC2)n1

16
C5H7NO3
H 3.102 -1.405 1.350
H 2.838 0.362 1.297
H 1.781 -0.657 2.292
H 0.230 0.214 -1.989
H -1.072 1.980 -0.134
O 1.515 -0.842 0.241
H -2.217 0.209 -1.965
C 2.364 -0.612 1.378
C -1.676 0.412 -1.043
O -1.624 1.805 -0.908
C -0.290 -0.227 -1.138
O 0.342 0.967 0.852
N -3.021 -0.732 0.918
H -0.362 -1.300 -1.304
C 0.533 0.043 0.095
C -2.444 -0.218 0.058
SMILES: COC(=O)C[C@H](O)C#N